Molecules in contact (computed, isolated molecules, best geometry found, against the relaxed molecules far apart, from a machine-learned potential, ±0.1 kcal/mol)

pair	interaction energy (kcal/mol)
SC1C=C1 with CC (ethane)	-2.3
Cl (hydrogen chloride) with Oc1ccccc1 (phenol)	-4.0
Cc1cncs1 with Fc1ccccc1 (fluorobenzene)	-4.6
CSCC(C)=O with c1cc[nH]c1 (pyrrole)	-4.8
NC(N)=S with c1ccsc1 (thiophene)	-5.6
C=C/C=C/O with CC(=O)O (acetic acid)	-9.7